# Stick-man of single atoms of H and O, H8O10, calculated

Start (Å):
O 1.02 -0.04 0.01
O -0.58 0.80 -0.03
H -0.95 -0.07 0.08
O -0.41 -0.93 -0.00
H 0.51 -0.84 0.03
O 0.05 -1.94 0.10
H 0.04 -2.94 -0.03
O 0.05 -3.93 0.01
H -2.31 -1.56 0.02
O -1.16 -1.75 -0.08
H 1.44 -0.89 0.04
O 2.18 -0.26 -0.01
H -1.59 -6.56 -0.09
O -1.19 -5.72 -0.03
H -0.65 -5.02 -0.08
O 0.70 -5.13 0.02
H 1.19 -5.71 -0.04
O 1.63 -6.55 -0.05

Relaxed: 2 H2O3, HO2, H2O and HO
Energy released: 5268 kJ/mol, ±2%

Relaxed positions (Å):
O 1.27 0.07 -0.73
O 0.14 0.59 -0.00
H -0.29 1.13 -0.68
O -1.89 -2.08 0.80
H -0.52 -0.78 0.94
O -0.68 -1.61 1.43
H 0.50 -2.74 1.29
O 1.19 -3.43 1.10
H -1.43 -3.64 -0.15
O -1.52 -2.70 -0.42
H 0.75 -1.68 -1.17
O 0.76 -0.85 -1.68
H -1.80 -5.98 0.12
O -1.14 -5.30 0.26
H -0.30 -5.68 -0.01
O 1.55 -3.21 -0.15
H 1.86 -5.12 -0.48
O 1.51 -6.03 -0.58

Heated to 2200 K, 1.5 ps at each temperature: 3 H2O3 and H2O